# Bonds broken and formed (computed, gas phase, 298.15 K, bond dissociation enthalpies in kJ/mol, from a machine-learned potential, ±2 kJ/mol)

CCOc1ncon1 + ClCl -> Cl + CC(Cl)Oc1ncon1; broken H-C in CCOc1ncon1 412.3, Cl-Cl in ClCl 242.0; formed H-Cl in Cl 431.1, C-Cl in CC(Cl)Oc1ncon1 348.1; ΔH 654.3 - 779.2 = -124.9 kJ/mol

CCOc1nn[nH]n1 + [H][H] -> COc1nn[nH]n1 + C; broken C-C in CCOc1nn[nH]n1 380.7, H-H in [H][H] 435.4; formed C-H in COc1nn[nH]n1 417.0, C-H in C 438.0; ΔH 816.1 - 855.0 = -38.9 kJ/mol

CCOc1nnc(Br)s1 + Cl -> ClCCOc1nnc(Br)s1 + [H][H]; broken C-H in CCOc1nnc(Br)s1 431.2, Cl-H in Cl 431.1; formed C-Cl in ClCCOc1nnc(Br)s1 351.8, H-H in [H][H] 435.4; ΔH 862.3 - 787.2 = 75.1 kJ/mol